# Calculated geometry (gas phase, Å, at the energy minimum)

## CC(C)(C)[C@H](CCc1ccccc1)N=O, C13H19NO

34
CC(C)(C)[C@H](CCc1ccccc1)N=O C13H19NO
C -1.3548 0.0281 -2.9283
C -0.1203 0.4528 -2.1311
C 1.0839 0.5445 -3.0665
C -0.3949 1.8170 -1.5015
C 0.1084 -0.5746 -1.0058
C 1.4267 -0.4249 -0.2454
C 1.4472 -1.1926 1.0811
C 0.4777 -0.6330 2.0870
C 0.7811 0.5441 2.7731
C -0.1181 1.0948 3.6780
C -1.3404 0.4723 3.9114
C -1.6530 -0.7011 3.2355
C -0.7492 -1.2489 2.3300
N 0.1641 -1.9338 -1.6055
O -0.5195 -2.7488 -1.0284
H -1.1890 -0.9164 -3.4466
H -1.5975 0.7843 -3.6753
H -2.2193 -0.0909 -2.2726
H 1.3373 -0.4319 -3.4774
H 0.8538 1.2147 -3.8956
H 1.9595 0.9412 -2.5528
H -1.2597 1.7752 -0.8379
H 0.4555 2.1835 -0.9275
H -0.6042 2.5467 -2.2847
H -0.7373 -0.5492 -0.3130
H 2.2421 -0.7737 -0.8822
H 1.6029 0.6329 -0.0478
H 1.2263 -2.2460 0.9048
H 2.4585 -1.1446 1.4884
H 1.7341 1.0298 2.6007
H 0.1364 2.0035 4.2053
H -2.0406 0.8969 4.6167
H -2.5996 -1.1921 3.4133
H -0.9982 -2.1597 1.8005

Rotational constants (GHz): 0.984, 0.363, 0.337

## CC(C)(C)[C@H](COC(F)(F)F)N=O, C7H12F3NO2

25
CC(C)(C)[C@H](COC(F)(F)F)N=O C7H12F3NO2
C -1.3906 0.4564 -1.5339
C -1.1736 -0.3496 -0.2534
C -0.7816 -1.7849 -0.6040
C -2.4792 -0.3572 0.5431
C -0.0870 0.3485 0.5944
C 1.3030 0.2422 0.0111
O 2.1262 1.1475 0.7657
C 3.4207 1.1472 0.4260
F 3.9966 -0.0477 0.5969
F 4.0504 2.0259 1.1806
F 3.6105 1.4798 -0.8580
N -0.0202 -0.3138 1.9303
O -0.3354 0.4100 2.8418
H -2.2066 0.0146 -2.1063
H -1.6586 1.4890 -1.3071
H -0.5085 0.4628 -2.1734
H -1.6087 -2.2700 -1.1229
H -0.5547 -2.3635 0.2903
H 0.0839 -1.8173 -1.2666
H -3.2882 -0.7340 -0.0825
H -2.7427 0.6486 0.8733
H -2.4098 -0.9952 1.4234
H -0.3509 1.3972 0.7497
H 1.3155 0.5339 -1.0369
H 1.6895 -0.7704 0.1187

Rotational constants (GHz): 1.369, 0.419, 0.372

## CC(C)(C)[C@H](Cc1ccc([N+](=O)[O-])cc1)N=O, C12H16N2O3

33
CC(C)(C)[C@H](Cc1ccc([N+](=O)[O-])cc1)N=O C12H16N2O3
C -0.8159 -1.5861 -2.6088
C -1.6740 -1.3310 -1.3709
C -1.9452 -2.6488 -0.6476
C -2.9998 -0.7111 -1.8170
C -0.9482 -0.3170 -0.4642
C 0.3095 -0.8563 0.2329
C 1.1324 0.2450 0.8423
C 1.0464 0.5399 2.2021
C 1.7856 1.5779 2.7552
C 2.6094 2.3174 1.9234
N 3.3940 3.4171 2.4971
O 4.0982 4.0665 1.7376
O 3.2958 3.6170 3.6987
C 2.7190 2.0552 0.5661
C 1.9739 1.0139 0.0353
N -1.8620 0.0825 0.6405
O -1.9890 1.2784 0.7565
H 0.1320 -2.0633 -2.3617
H -1.3473 -2.2482 -3.2926
H -0.6055 -0.6555 -3.1380
H -2.5136 -2.4871 0.2675
H -2.5236 -3.3076 -1.2960
H -1.0199 -3.1659 -0.3936
H -3.6761 -0.5661 -0.9747
H -2.8383 0.2570 -2.2939
H -3.4932 -1.3654 -2.5358
H -0.7068 0.5826 -1.0377
H 0.9088 -1.3965 -0.4993
H 0.0089 -1.5686 1.0017
H 0.3928 -0.0444 2.8355
H 1.7315 1.8182 3.8050
H 3.3736 2.6570 -0.0438
H 2.0467 0.7932 -1.0220

Rotational constants (GHz): 1.251, 0.200, 0.192